# Heats of reaction, calculated (isolated molecules, 298.15 K, ±0.05 eV)

reaction: type | ΔH (eV) | ΔG (eV)
- CN(C)C12CCCCCC1(N(C)c1ncsc1N)NCCC2 + chlorine (ClCl) -> CN(C)C12CCCCCC1(N(C)c1nc(Cl)sc1N)NCCC2 + hydrogen chloride (Cl): chlorination of the aromatic ring | -0.895 | -0.891
- CN(C)C12CCCCCC1(N(C)c1ncsc1N)NCCC2 + chlorine (ClCl) -> CN(C)C12CCCCCC1(N(C)c1ncsc1N)NCC(Cl)C2 + hydrogen chloride (Cl): chlorination of a saturated carbon | -1.227 | -1.230
- CN(C)C12CCCCCC1(N(C)c1ncsc1N)NCCC2 + nitric acid (O[N+](=O)[O-]) -> CN(C)C12CCCCCC1(N(C)c1nc([N+](=O)[O-])sc1N)NCCC2 + water (O): nitration of the aromatic ring with nitric acid | -1.067 | -1.031
- CN(C)C12CCCCCC1(N(C)c1ncsc1N)NCCC2 + chlorine (ClCl) -> CN(C)C12CCCNC1(N(C)c1ncsc1N)CC(Cl)CCC2 + hydrogen chloride (Cl): chlorination of a saturated carbon | -1.338 | -1.282